Enthalpies of isomers, computed (isolated molecules, 298.15 K):

**C9H15N2O3PS (±3 kJ/mol)**

isomer                          relative enthalpy (kJ/mol)
CP(C)CCc1ncc(S(N)(=O)=O)cc1O    0.0
CCOc1ncc(S(N)(=O)=O)cc1P(C)C    9.4
C[P@@](COCCS(N)(=O)=O)c1ccccn1  61.1

**C9H10FN3O4 (±1.1 kJ/mol)**

isomer                                relative enthalpy (kJ/mol)
C[C@@H](F)c1c(NO)cnc(C(=O)O)c1/C=N/O  0.0
C[C@@H](F)c1c(NO)cnc(C(=O)O)c1/C=N\O  13.5

**C8H13FO (±0.8 kJ/mol)**

isomer                   relative enthalpy (kJ/mol)
COC[C@@H]1C=CCC[C@H]1F   0.0
COC[C@@H]1C=CCC[C@@H]1F  1.1

**C6H11N3 (±1.7 kJ/mol)**

isomer                  relative enthalpy (kJ/mol)
C=C(C)[C@@](N)(C#N)CN   0.0
C=CCCC(N)(N)C#N         5.7
CC(C)C/C=C\N=[N+]=[N-]  127.7
C1CC([C@@H]2CN=NN2)C1   143.0
C1CC(N2CCN=N2)C1        157.4

**C9H13FN2S (±1 kJ/mol)**

isomer                            relative enthalpy (kJ/mol)
CC(C)[C@@H]1C[C@](N)(F)c2sncc21   0.0
CC(C)[C@@H]1C[C@@](N)(F)c2sncc21  1.3

**C10H17NS (±0.9 kJ/mol)**

isomer                            relative enthalpy (kJ/mol)
C1CC[C@@]23SCN[C@@H]2CC[C@@H]3C1  0.0
C1CC[C@@]23SCN[C@@H]2CC[C@H]3C1   0.7
C1CC[C@@]23SCN[C@H]2CC[C@H]3C1    53.4
C1CC[C@@]23SCN[C@H]2CC[C@@H]3C1   145.2

**C7H12N2O4 (±1 kJ/mol)**

isomer                          relative enthalpy (kJ/mol)
CO/C(C[N+](=O)[O-])=N/CCC(C)=O  0.0
CO/C(C[N+](=O)[O-])=N\CCC(C)=O  22.5

**C10H17NO (±0.9 kJ/mol)**

isomer                               relative enthalpy (kJ/mol)
CC(C)[C@@]12CC[C@@H]1C[C@@H]2C(N)=O  0.0
CC(C)[C@@]12CC[C@@H]1C[C@H]2C(N)=O   2.9
CC(C)[C@@]12CC[C@H]1C[C@@H]2C(N)=O   210.8
CC(C)[C@@]12CC[C@H]1C[C@H]2C(N)=O    216.5